**Dissociation curves of CCCCCl and ethylene oxide, C1CO1, Cl···C (calculated, gas phase, molecules kept rigid in the shapes that they have in contact, zero with the same shapes far apart, from a machine-learned potential, ±0.1 kcal/mol)**

{"distance_angstrom": 3.24, "energy_kcal_per_mol": -2.5}
{"distance_angstrom": 3.44, "energy_kcal_per_mol": -4.4}
{"distance_angstrom": 3.64, "energy_kcal_per_mol": -4.8}
{"distance_angstrom": 3.84, "energy_kcal_per_mol": -4.6}
{"distance_angstrom": 4.04, "energy_kcal_per_mol": -4.1}
{"distance_angstrom": 4.34, "energy_kcal_per_mol": -3.2}
{"distance_angstrom": 4.64, "energy_kcal_per_mol": -2.5}
{"distance_angstrom": 5.14, "energy_kcal_per_mol": -1.6}
{"distance_angstrom": 5.64, "energy_kcal_per_mol": -1.0}
{"distance_angstrom": 6.64, "energy_kcal_per_mol": -0.5}
{"distance_angstrom": 7.64, "energy_kcal_per_mol": -0.3}
{"distance_angstrom": 9.64, "energy_kcal_per_mol": -0.1}